**Conformers, calculated (isolated molecules, atoms numbered as in the SMILES, hydrogens last, ±0.1 kcal/mol)**

O=C(O)C[C@H](N[C@@H]1CO1)C(=O)O:

conformer	shape	ΔE (kcal/mol)
1	O1-C2-O3-H13 3°; O1-C2-C4-C5 -124°; C2-C4-C5-N6 49°; C4-C5-N6-C7 78°; C5-N6-C7-C8 140°	0.00
2	O1-C2-O3-H13 -2°; O1-C2-C4-C5 32°; C2-C4-C5-N6 -164°; C4-C5-N6-C7 143°; C5-N6-C7-C8 140°; hydrogen bond O12-H···O9 1.77 Å	0.03
3	O1-C2-O3-H13 2°; O1-C2-C4-C5 -43°; C2-C4-C5-N6 62°; C4-C5-N6-C7 177°; C5-N6-C7-C8 152°; hydrogen bond N6-H···O1 2.09 Å	0.42
4	O1-C2-O3-H13 1°; O1-C2-C4-C5 18°; C2-C4-C5-N6 -65°; C4-C5-N6-C7 164°; C5-N6-C7-C8 168°; hydrogen bond N6-H···O1 2.17 Å; hydrogen bond O12-H···O9 2.12 Å; hydrogen bond O12-H···N6 2.12 Å	0.70
5	O1-C2-O3-H13 0°; O1-C2-C4-C5 7°; C2-C4-C5-N6 66°; C4-C5-N6-C7 160°; C5-N6-C7-C8 -79°	1.28

C=C/C=C(/C(=O)C(=C)C)c1ccc([N+](=O)[O-])cc1:

conformer	shape	ΔE (kcal/mol)
1	C1-C2-C3-C4 178°; C3-C4-C5-O6 -138°; C4-C5-C7-C8 27°; C3-C4-C10-C11 121°; C12-C13-N14-O15 179°	0.00
2	C1-C2-C3-C4 -176°; C3-C4-C5-O6 -152°; C4-C5-C7-C8 37°; C3-C4-C10-C11 -130°; C12-C13-N14-O15 180°	0.25
3	C1-C2-C3-C4 -176°; C3-C4-C5-O6 36°; C4-C5-C7-C8 24°; C3-C4-C10-C11 -130°; C12-C13-N14-O15 1°	0.65

C=C/C=C(\C(=O)C(=C)C)c1ccc([N+](=O)[O-])cc1:

conformer	shape	ΔE (kcal/mol)
1	C1-C2-C3-C4 180°; C3-C4-C5-O6 -101°; C4-C5-C7-C8 0°; C3-C4-C10-C11 -35°; C12-C13-N14-O15 -180°	0.00
2	C1-C2-C3-C4 179°; C3-C4-C5-O6 66°; C4-C5-C7-C8 10°; C3-C4-C10-C11 32°; C12-C13-N14-O15 -179°	0.14
3	C1-C2-C3-C4 179°; C3-C4-C5-O6 107°; C4-C5-C7-C8 -5°; C3-C4-C10-C11 -27°; C12-C13-N14-O15 -1°	0.60
4	C1-C2-C3-C4 179°; C3-C4-C5-O6 56°; C4-C5-C7-C8 -162°; C3-C4-C10-C11 32°; C12-C13-N14-O15 179°	2.00